## Bonds broken and formed, computed (isolated molecules, 298.15 K, bond dissociation enthalpies in kJ/mol, ±2 kJ/mol)

CC(=O)CN1CC1 + chlorine, ClCl → acetyl chloride, CC(=O)Cl + ClCN1CC1
Broken: C-C in CC(=O)CN1CC1 328, Cl-Cl in chlorine, ClCl 242
Formed: C-Cl in acetyl chloride, CC(=O)Cl 352, C-Cl in ClCN1CC1 347
ΔH = 570 - 699 = -129 kJ/mol

CC(=O)CN1CC1c1ccncc1 + chloromethane, CCl → CC(=O)CN1CC1C + Clc1ccncc1
Broken: C-C in CC(=O)CN1CC1c1ccncc1 463, C-Cl in chloromethane, CCl 350
Formed: C-C in CC(=O)CN1CC1C 405, C-Cl in Clc1ccncc1 402
ΔH = 813 - 807 = 6 kJ/mol

CC(=O)N1CC1S(C)(=O)=O + hydrogen, [H][H] → CS(=O)(=O)C1CN1C=O + methane, C
Broken: C-C in CC(=O)N1CC1S(C)(=O)=O 383, H-H in hydrogen, [H][H] 435
Formed: C-H in CS(=O)(=O)C1CN1C=O 398, C-H in methane, C 438
ΔH = 818 - 836 = -18 kJ/mol